Geometry and vibrations of CC(=O)c1ccc(C(C)C)nc1, C10H13NO, calculated (isolated molecules, Å, at the energy minimum)

Harmonic vibrations (cm^-1): 34, 60, 72, 147, 168, 183, 229, 235, 263, 288, 330, 371, 408, 456, 489, 534, 602, 608, 642, 685, 794, 809, 866, 915, 936, 957, 971, 979, 1011, 1040, 1050, 1083, 1110, 1137, 1145, 1180, 1243, 1275, 1308, 1329, 1349, 1375, 1397, 1397, 1415, 1424, 1478, 1488, 1492, 1499, 1508, 1516, 1532, 1606, 1644, 1746, 3037, 3038, 3043, 3048, 3113, 3115, 3119, 3124, 3128, 3167, 3176, 3190, 3210
Zero-point energy: 552.2 kJ/mol
Entropy at 298.15 K (vibrations below 60 cm^-1 counted as 60): 452.9 J/(mol K)
Rotational constants (GHz): 2.508, 0.467, 0.431

25
CC(=O)c1ccc(C(C)C)nc1 C10H13NO
C 0.2898 1.2480 -1.3779
C -0.6298 0.2260 -1.1531
H -1.7832 1.9569 -3.2118
C 1.2671 0.6710 0.7259
H -0.6577 2.5416 -4.4587
H -1.8859 -1.3246 2.1766
H 1.0850 -0.9253 2.7307
H -0.3326 -2.9920 0.9950
C 0.2643 -1.2259 2.0754
C 0.2701 2.0992 -2.6024
H 1.9851 2.2575 -0.5520
C 1.2617 1.4685 -0.4030
H 0.4491 -3.3275 2.5470
O 1.0939 2.9797 -2.7494
H -1.4058 0.0146 -1.8779
C 0.4657 -2.6836 1.6682
H -1.0761 -1.6857 3.7082
C 0.3025 -0.3314 0.8625
N -0.6343 -0.5487 -0.0677
C -0.7890 1.8394 -3.6422
H -1.1956 -0.0163 3.1406
C -1.0548 -1.0494 2.8240
H 2.0050 0.8132 1.5029
H -0.7123 0.8192 -4.0180
H 1.4178 -2.8245 1.1571